Reaction enthalpies from bond strengths (computed, gas phase, 298.15 K, bond dissociation enthalpies in kcal/mol, from a machine-learned potential, ±0.5 kcal/mol)

NC1C=C1 + ClCl → NCl + ClC1C=C1; broken N-C in NC1C=C1 89.1, Cl-Cl in ClCl 57.8; formed N-Cl in NCl 61.3, C-Cl in ClC1C=C1 88.3; ΔH 146.9 - 149.6 = -2.7 kcal/mol

O=C=C(CF)C(F)(F)F + [H][H] → O=C=C(CF)C(F)F + F; broken C-F in O=C=C(CF)C(F)(F)F 122.1, H-H in [H][H] 104.1; formed C-H in O=C=C(CF)C(F)F 98.0, F-H in F 136.3; ΔH 226.2 - 234.3 = -8.1 kcal/mol

CSCC(=O)CCCO + [H][H] → CCCO + CSCC=O; broken C-C in CSCC(=O)CCCO 87.0, H-H in [H][H] 104.1; formed C-H in CCCO 101.5, C-H in CSCC=O 90.0; ΔH 191.1 - 191.5 = -0.4 kcal/mol

CCOC(=O)CC(C)=O + CCl → C + CCOC(=O)C(Cl)C(C)=O; broken H-C in CCOC(=O)CC(C)=O 92.1, C-Cl in CCl 83.6; formed H-C in C 104.7, C-Cl in CCOC(=O)C(Cl)C(C)=O 70.5; ΔH 175.7 - 175.2 = 0.5 kcal/mol

CN=NCCCO + Cl → OCCCl + CN=NC; broken C-C in CN=NCCCO 79.5, Cl-H in Cl 103.0; formed C-Cl in OCCCl 86.0, C-H in CN=NC 89.0; ΔH 182.5 - 175.0 = 7.5 kcal/mol

CCCSSC + Cl → CCCSSCCl + [H][H]; broken C-H in CCCSSC 95.2, Cl-H in Cl 103.0; formed C-Cl in CCCSSCCl 77.4, H-H in [H][H] 104.1; ΔH 198.2 - 181.5 = 16.7 kcal/mol